A relaxed molecule, calculated positions (Å). Atoms in no particular order

Positions:
C1 -0.802 -0.972 -1.230
H2 -0.532 2.699 3.107
C3 0.043 0.990 1.943
H4 -3.348 -0.801 -2.313
H5 -2.500 -2.136 -3.090
O6 -2.903 -0.521 -4.305
C7 0.367 -0.566 -0.730
H8 1.870 -1.460 0.448
C9 2.402 0.683 1.799
C10 0.291 2.109 2.725
H11 3.530 2.173 2.863
C12 0.900 -0.972 0.605
C13 1.125 0.254 1.466
H14 0.299 -2.076 2.084
H15 -1.432 -1.659 -0.681
C16 -2.576 -1.042 -3.054
O17 -0.636 0.288 -3.241
C18 2.544 1.822 2.588
C19 -1.259 -0.499 -2.553
H20 -0.970 0.694 1.707
H21 0.977 0.120 -1.308
H22 3.277 0.146 1.457
O23 -0.015 -1.873 1.200
N24 1.517 2.532 3.052
H25 -2.171 0.068 -4.536

Bonds of each atom but hydrogen, with their lengths:
C1: C7 1.335, H15 1.082, C19 1.477
C3: C10 1.388, C13 1.393, H20 1.081
O6: C16 1.394, H25 0.968
C7: C1 1.335, C12 1.494, H21 1.085
C9: C13 1.388, C18 1.393, H22 1.082
C10: H2 1.082, C3 1.388, N24 1.338
C12: C7 1.494, H8 1.097, C13 1.515, O23 1.415
C13: C3 1.393, C9 1.388, C12 1.515
C16: H4 1.097, H5 1.097, O6 1.394, C19 1.510
O17: C19 1.217
C18: C9 1.393, H11 1.082, N24 1.332
C19: C1 1.477, C16 1.510, O17 1.217
O23: C12 1.415, H14 0.960
N24: C10 1.338, C18 1.332

Double bonds: C1=C7, O17=C19
Aromatic bonds: C3:C10, C3:C13, C9:C13, C9:C18, C10:N24, C18:N24

C12 [C@H]: H8, O23, C13 anticlockwise seen from C7
C1=C7 E: C19 and C12 on opposite sides

SMILES: O=C(/C=C/[C@H](O)c1ccncc1)CO

Atoms in the order of the SMILES: O17, C19, C1, C7, C12, O23, C13, C9, C18, N24, C10, C3, C16, O6